**Torsional energies (calculated, isolated molecules, the rest relaxed at each angle, atoms numbered as in the SMILES, hydrogens last, ±0.1 kcal/mol)**

**O=C1CCC[C@@H]1Cc1ccccc1**

C5-C6-C7-C8 angle (degrees)	torsional energy (kcal/mol)
0	3.6
15	3.5
30	2.4
45	1.1
60	0.3
75	0.4
90	1.3
105	2.3
120	2.7
135	2.3
150	2.1
165	2.3
180	3.1
195	4.4
210	6.0
225	7.0
240	6.8
255	5.2
270	3.1
285	1.1
300	0.0
315	0.0
330	1.1
345	2.6

**FC1=CCC[C@@H]1c1ccncc1**

C5-C6-C7-C8 angle (degrees)	torsional energy (kcal/mol)
0	1.9
15	2.0
30	2.2
45	2.0
60	1.3
75	0.6
90	0.1
105	0.0
120	0.1
135	0.6
150	1.3
165	1.8
180	1.9
195	2.1
210	2.2
225	1.9
240	1.3
255	0.7
270	0.2
285	0.0
300	0.1
315	0.7
330	1.4
345	1.8

**C=CCc1ccccn1**

C2-C3-C4-C5 angle (degrees)	torsional energy (kcal/mol)
0	0.6
15	0.3
30	0.1
45	0.1
60	0.2
75	0.2
90	0.1
105	0.0
120	0.1
135	0.5
150	0.9
165	1.3
180	1.5
195	1.3
210	0.9
225	0.5
240	0.1
255	0.0
270	0.1
285	0.2
300	0.2
315	0.1
330	0.1
345	0.3

**C=NCc1ccncc1**

C1-N2-C3-C4 angle (degrees)	torsional energy (kcal/mol)
0	0.6
15	0.8
30	1.5
45	2.2
60	2.5
75	2.2
90	1.3
105	0.4
120	0.0
135	0.0
150	0.5
165	1.2
180	1.5
195	1.2
210	0.5
225	0.0
240	0.0
255	0.4
270	1.3
285	2.2
300	2.5
315	2.2
330	1.5
345	0.8